# Effects of one substituent, computed (gas phase, 298.15 K, ±0.5 kcal/mol)

## Bond dissociation enthalpy

{"substituent": "cyclopropyl", "molecule": "O=C(NCC1CC1)c1cccc(CO)c1", "product": "O=C(N[CH]C1CC1)c1cccc(CO)c1 + [H]", "bond_dissociation_enthalpy_kcal_per_mol": 92.0}
{"substituent": "chloro", "molecule": "O=C(NCCl)c1cccc(CO)c1", "product": "O=C(N[CH]Cl)c1cccc(CO)c1 + [H]", "bond_dissociation_enthalpy_kcal_per_mol": 94.5}
{"substituent": "carbamoyl", "molecule": "NC(=O)CNC(=O)c1cccc(CO)c1", "product": "NC(=O)[CH]NC(=O)c1cccc(CO)c1 + [H]", "bond_dissociation_enthalpy_kcal_per_mol": 84.4}
{"substituent": "aminomethyl", "molecule": "NCCNC(=O)c1cccc(CO)c1", "product": "NC[CH]NC(=O)c1cccc(CO)c1 + [H]", "bond_dissociation_enthalpy_kcal_per_mol": 91.7}
{"substituent": "acetoxy", "molecule": "CC(=O)OCNC(=O)c1cccc(CO)c1", "product": "CC(=O)O[CH]NC(=O)c1cccc(CO)c1 + [H]", "bond_dissociation_enthalpy_kcal_per_mol": 97.8}
{"substituent": "cyano", "molecule": "N#CCNC(=O)c1cccc(CO)c1", "product": "N#C[CH]NC(=O)c1cccc(CO)c1 + [H]", "bond_dissociation_enthalpy_kcal_per_mol": 84.3}
{"substituent": "vinyl", "molecule": "C=CCNC(=O)c1cccc(CO)c1", "product": "C=C[CH]NC(=O)c1cccc(CO)c1 + [H]", "bond_dissociation_enthalpy_kcal_per_mol": 78.9}
{"substituent": "ethynyl", "molecule": "C#CCNC(=O)c1cccc(CO)c1", "product": "C#C[CH]NC(=O)c1cccc(CO)c1 + [H]", "bond_dissociation_enthalpy_kcal_per_mol": 82.0}
{"substituent": "H", "molecule": "CNC(=O)c1cccc(CO)c1", "product": "[CH2]NC(=O)c1cccc(CO)c1 + [H]", "bond_dissociation_enthalpy_kcal_per_mol": 93.3}
{"substituent": "ethyl", "molecule": "CCCNC(=O)c1cccc(CO)c1", "product": "CC[CH]NC(=O)c1cccc(CO)c1 + [H]", "bond_dissociation_enthalpy_kcal_per_mol": 92.9}
{"substituent": "dimethylamino", "molecule": "CN(C)CNC(=O)c1cccc(CO)c1", "product": "CN(C)[CH]NC(=O)c1cccc(CO)c1 + [H]", "bond_dissociation_enthalpy_kcal_per_mol": 92.3}
{"substituent": "methoxy", "molecule": "COCNC(=O)c1cccc(CO)c1", "product": "CO[CH]NC(=O)c1cccc(CO)c1 + [H]", "bond_dissociation_enthalpy_kcal_per_mol": 94.2}
{"substituent": "bromo", "molecule": "O=C(NCBr)c1cccc(CO)c1", "product": "O=C(N[CH]Br)c1cccc(CO)c1 + [H]", "bond_dissociation_enthalpy_kcal_per_mol": 95.4}
{"substituent": "hydroxymethyl", "molecule": "O=C(NCCO)c1cccc(CO)c1", "product": "O=C(N[CH]CO)c1cccc(CO)c1 + [H]", "bond_dissociation_enthalpy_kcal_per_mol": 93.5}
{"substituent": "amino", "molecule": "NCNC(=O)c1cccc(CO)c1", "product": "N[CH]NC(=O)c1cccc(CO)c1 + [H]", "bond_dissociation_enthalpy_kcal_per_mol": 93.1}
{"substituent": "isopropyl", "molecule": "CC(C)CNC(=O)c1cccc(CO)c1", "product": "CC(C)[CH]NC(=O)c1cccc(CO)c1 + [H]", "bond_dissociation_enthalpy_kcal_per_mol": 92.9}
{"substituent": "methyl", "molecule": "CCNC(=O)c1cccc(CO)c1", "product": "C[CH]NC(=O)c1cccc(CO)c1 + [H]", "bond_dissociation_enthalpy_kcal_per_mol": 92.3}
{"substituent": "fluoro", "molecule": "O=C(NCF)c1cccc(CO)c1", "product": "O=C(N[CH]F)c1cccc(CO)c1 + [H]", "bond_dissociation_enthalpy_kcal_per_mol": 96.4}
{"substituent": "mercapto", "molecule": "O=C(NCS)c1cccc(CO)c1", "product": "O=C(N[CH]S)c1cccc(CO)c1 + [H]", "bond_dissociation_enthalpy_kcal_per_mol": 91.9}
{"substituent": "carboxy", "molecule": "O=C(O)CNC(=O)c1cccc(CO)c1", "product": "O=C(O)[CH]NC(=O)c1cccc(CO)c1 + [H]", "bond_dissociation_enthalpy_kcal_per_mol": 83.5}
{"substituent": "hydroxy", "molecule": "O=C(NCO)c1cccc(CO)c1", "product": "O=C(N[CH]O)c1cccc(CO)c1 + [H]", "bond_dissociation_enthalpy_kcal_per_mol": 92.4}
{"substituent": "trifluoromethyl", "molecule": "O=C(NCC(F)(F)F)c1cccc(CO)c1", "product": "O=C(N[CH]C(F)(F)F)c1cccc(CO)c1 + [H]", "bond_dissociation_enthalpy_kcal_per_mol": 94.2}
{"substituent": "phenyl", "molecule": "O=C(NCc1ccccc1)c1cccc(CO)c1", "product": "O=C(N[CH]c1ccccc1)c1cccc(CO)c1 + [H]", "bond_dissociation_enthalpy_kcal_per_mol": 81.8}
{"substituent": "methylthio", "molecule": "CSCNC(=O)c1cccc(CO)c1", "product": "CS[CH]NC(=O)c1cccc(CO)c1 + [H]", "bond_dissociation_enthalpy_kcal_per_mol": 91.3}
{"substituent": "acetyl", "molecule": "CC(=O)CNC(=O)c1cccc(CO)c1", "product": "CC(=O)[CH]NC(=O)c1cccc(CO)c1 + [H]", "bond_dissociation_enthalpy_kcal_per_mol": 81.2}
{"substituent": "acetamido", "molecule": "CC(=O)NCNC(=O)c1cccc(CO)c1", "product": "CC(=O)N[CH]NC(=O)c1cccc(CO)c1 + [H]", "bond_dissociation_enthalpy_kcal_per_mol": 91.7}
{"substituent": "tert-butyl", "molecule": "CC(C)(C)CNC(=O)c1cccc(CO)c1", "product": "CC(C)(C)[CH]NC(=O)c1cccc(CO)c1 + [H]", "bond_dissociation_enthalpy_kcal_per_mol": 94.1}
{"substituent": "methylsulfonyl", "molecule": "CS(=O)(=O)CNC(=O)c1cccc(CO)c1", "product": "CS(=O)(=O)[CH]NC(=O)c1cccc(CO)c1 + [H]", "bond_dissociation_enthalpy_kcal_per_mol": 92.8}
{"substituent": "methoxycarbonyl", "molecule": "COC(=O)CNC(=O)c1cccc(CO)c1", "product": "COC(=O)[CH]NC(=O)c1cccc(CO)c1 + [H]", "bond_dissociation_enthalpy_kcal_per_mol": 83.9}
{"substituent": "nitro", "molecule": "O=C(NC[N+](=O)[O-])c1cccc(CO)c1", "product": "O=C(N[CH][N+](=O)[O-])c1cccc(CO)c1 + [H]", "bond_dissociation_enthalpy_kcal_per_mol": 87.5}
{"substituent": "formyl", "molecule": "O=CCNC(=O)c1cccc(CO)c1", "product": "O=C[CH]NC(=O)c1cccc(CO)c1 + [H]", "bond_dissociation_enthalpy_kcal_per_mol": 79.6}

{"substituent": "ethynyl", "molecule": "C#CN1CCOC([N+](=O)[O-])C1", "product": "C#CN1[CH]C([N+](=O)[O-])OCC1 + [H]", "bond_dissociation_enthalpy_kcal_per_mol": 93.0}
{"substituent": "phenyl", "molecule": "O=[N+]([O-])C1CN(c2ccccc2)CCO1", "product": "O=[N+]([O-])C1[CH]N(c2ccccc2)CCO1 + [H]", "bond_dissociation_enthalpy_kcal_per_mol": 89.4}
{"substituent": "dimethylamino", "molecule": "CN(C)N1CCOC([N+](=O)[O-])C1", "product": "CN(C)N1[CH]C([N+](=O)[O-])OCC1 + [H]", "bond_dissociation_enthalpy_kcal_per_mol": 91.2}
{"substituent": "cyano", "molecule": "N#CN1CCOC([N+](=O)[O-])C1", "product": "N#CN1[CH]C([N+](=O)[O-])OCC1 + [H]", "bond_dissociation_enthalpy_kcal_per_mol": 94.0}
{"substituent": "vinyl", "molecule": "C=CN1CCOC([N+](=O)[O-])C1", "product": "C=CN1[CH]C([N+](=O)[O-])OCC1 + [H]", "bond_dissociation_enthalpy_kcal_per_mol": 89.7}
{"substituent": "methoxy", "molecule": "CON1CCOC([N+](=O)[O-])C1", "product": "CON1[CH]C([N+](=O)[O-])OCC1 + [H]", "bond_dissociation_enthalpy_kcal_per_mol": 93.6}
{"substituent": "tert-butyl", "molecule": "CC(C)(C)N1CCOC([N+](=O)[O-])C1", "product": "CC(C)(C)N1[CH]C([N+](=O)[O-])OCC1 + [H]", "bond_dissociation_enthalpy_kcal_per_mol": 86.8}
{"substituent": "nitro", "molecule": "O=[N+]([O-])C1CN([N+](=O)[O-])CCO1", "product": "O=[N+]([O-])C1[CH]N([N+](=O)[O-])CCO1 + [H]", "bond_dissociation_enthalpy_kcal_per_mol": 90.2}
{"substituent": "acetoxy", "molecule": "CC(=O)ON1CCOC([N+](=O)[O-])C1", "product": "CC(=O)ON1[CH]C([N+](=O)[O-])OCC1 + [H]", "bond_dissociation_enthalpy_kcal_per_mol": 96.4}
{"substituent": "trifluoromethyl", "molecule": "O=[N+]([O-])C1CN(C(F)(F)F)CCO1", "product": "O=[N+]([O-])C1[CH]N(C(F)(F)F)CCO1 + [H]", "bond_dissociation_enthalpy_kcal_per_mol": 94.7}
{"substituent": "acetyl", "molecule": "CC(=O)N1CCOC([N+](=O)[O-])C1", "product": "CC(=O)N1[CH]C([N+](=O)[O-])OCC1 + [H]", "bond_dissociation_enthalpy_kcal_per_mol": 91.6}
{"substituent": "methoxycarbonyl", "molecule": "COC(=O)N1CCOC([N+](=O)[O-])C1", "product": "COC(=O)N1[CH]C([N+](=O)[O-])OCC1 + [H]", "bond_dissociation_enthalpy_kcal_per_mol": 92.2}
{"substituent": "carboxy", "molecule": "O=C(O)N1CCOC([N+](=O)[O-])C1", "product": "O=C(O)N1[CH]C([N+](=O)[O-])OCC1 + [H]", "bond_dissociation_enthalpy_kcal_per_mol": 92.5}
{"substituent": "carbamoyl", "molecule": "NC(=O)N1CCOC([N+](=O)[O-])C1", "product": "NC(=O)N1[CH]C([N+](=O)[O-])OCC1 + [H]", "bond_dissociation_enthalpy_kcal_per_mol": 89.9}
{"substituent": "formyl", "molecule": "O=CN1CCOC([N+](=O)[O-])C1", "product": "O=CN1[CH]C([N+](=O)[O-])OCC1 + [H]", "bond_dissociation_enthalpy_kcal_per_mol": 92.2}
{"substituent": "amino", "molecule": "NN1CCOC([N+](=O)[O-])C1", "product": "NN1[CH]C([N+](=O)[O-])OCC1 + [H]", "bond_dissociation_enthalpy_kcal_per_mol": 94.7}
{"substituent": "aminomethyl", "molecule": "NCN1CCOC([N+](=O)[O-])C1", "product": "NCN1[CH]C([N+](=O)[O-])OCC1 + [H]", "bond_dissociation_enthalpy_kcal_per_mol": 91.2}

## Proton affinity

{"substituent": "ethynyl", "molecule": "C#CCOC(=S)CCC", "product": "C#CCOC(=[SH+])CCC", "proton_affinity_kcal_per_mol": 205.4}
{"substituent": "4-nitrophenyl", "molecule": "CCCC(=S)OCc1ccc([N+](=O)[O-])cc1", "product": "CCCC(=[SH+])OCc1ccc([N+](=O)[O-])cc1", "proton_affinity_kcal_per_mol": 203.3}
{"substituent": "H", "molecule": "CCCC(=S)OC", "product": "CCCC(=[SH+])OC", "proton_affinity_kcal_per_mol": 205.4}
{"substituent": "dimethylphosphino", "molecule": "CCCC(=S)OCP(C)C", "product": "CCCC(=[SH+])OCP(C)C", "proton_affinity_kcal_per_mol": 207.8}
{"substituent": "benzyl", "molecule": "CCCC(=S)OCCc1ccccc1", "product": "CCCC(=[SH+])OCCc1ccccc1", "proton_affinity_kcal_per_mol": 210.4}
{"substituent": "4-(trifluoromethyl)phenyl", "molecule": "CCCC(=S)OCc1ccc(C(F)(F)F)cc1", "product": "CCCC(=[SH+])OCc1ccc(C(F)(F)F)cc1", "proton_affinity_kcal_per_mol": 206.0}
{"substituent": "methylsulfonyl", "molecule": "CCCC(=S)OCS(C)(=O)=O", "product": "CCCC(=[SH+])OCS(C)(=O)=O", "proton_affinity_kcal_per_mol": 201.4}
{"substituent": "carboxy", "molecule": "CCCC(=S)OCC(=O)O", "product": "CCCC(=[SH+])OCC(=O)O", "proton_affinity_kcal_per_mol": 202.9}